Distorted molecules: calculated positions (Å), relaxed positions (Å), forces (kcal/mol/Å, ±0.2) and work on the way back, half of force times distance (kcal/mol); atoms in the order of the SMILES, hydrogens last

# C/C(F)=C/N

11
positions, relaxed positions, forces, work
C -0.922 0.983 1.061 -0.934 0.985 1.075 -26.9 29.9 22.2 0.3
C 0.089 0.315 0.310 0.128 0.272 0.329 67.9 -14.4 0.1 1.6
F 1.398 0.626 0.737 1.389 0.630 0.706 -24.4 -1.7 -9.1 0.2
C 0.007 -0.621 -0.617 0.008 -0.655 -0.618 -26.8 -36.2 -32.9 0.6
N 1.062 -1.389 -1.198 1.082 -1.349 -1.187 8.7 36.9 53.0 1.1
H -0.855 2.077 0.967 -0.848 2.063 0.936 -2.4 -6.7 -4.7 0.1
H -1.893 0.639 0.728 -1.912 0.663 0.725 -5.5 2.8 -1.6 0.1
H -0.857 0.800 2.133 -0.861 0.778 2.143 3.2 -6.2 0.2 0.1
H -1.009 -0.952 -0.930 -0.981 -0.958 -0.924 20.2 10.5 6.9 0.3
H 1.938 -0.892 -0.994 1.967 -0.897 -1.019 -8.4 -13.7 -7.6 0.0
H 0.963 -1.542 -2.164 0.960 -1.534 -2.169 -5.5 -1.3 -26.5 0.1

Sum of the work: 4.6 kcal/mol. Energy above the relaxed shape: 4.5 kcal/mol

# O=C(/C=C(/O)[SiH3])Cc1ccco1

22
positions, relaxed positions, forces, work
O 1.622 1.333 0.556 1.683 1.391 0.568 137.6 90.4 -0.5 6.8
C 0.586 0.822 0.493 0.618 0.773 0.516 -83.8 -106.0 34.2 1.6
C -0.206 0.891 -0.685 -0.207 0.819 -0.675 -45.3 -29.8 -36.7 0.9
C 0.329 1.547 -1.767 0.278 1.592 -1.669 -3.8 -19.1 122.7 5.7
O -0.406 1.760 -2.773 -0.408 1.717 -2.820 -72.1 -23.5 -48.5 1.7
Si 1.827 2.538 -1.489 1.923 2.523 -1.490 89.9 13.8 -12.0 4.2
C 0.216 -0.071 1.746 0.149 -0.006 1.728 -82.0 94.7 -26.7 6.1
C -0.530 -1.243 1.392 -0.563 -1.264 1.400 -24.8 -26.8 -4.6 0.7
C -1.818 -1.646 1.513 -1.852 -1.671 1.518 -24.0 -3.7 16.4 0.5
C -1.903 -3.019 1.040 -1.910 -2.995 0.974 -19.2 51.2 6.5 0.5
C -0.707 -3.261 0.571 -0.651 -3.285 0.569 93.5 -52.5 -47.6 3.3
O 0.170 -2.206 0.759 0.185 -2.243 0.818 -2.5 -30.9 -2.4 0.5
H -1.159 0.284 -0.797 -1.134 0.268 -0.740 27.3 23.8 6.8 0.3
H 0.103 2.246 -3.359 0.091 2.302 -3.402 27.8 37.3 -53.9 2.0
H 1.932 3.692 -0.539 1.911 3.648 -0.545 -9.5 -11.0 -4.4 0.4
H 1.941 3.244 -2.880 1.903 3.168 -2.850 -8.9 -9.1 15.0 0.7
H 3.171 1.716 -1.492 3.132 1.690 -1.487 -30.5 16.3 0.8 0.4
H -0.569 0.675 2.227 -0.534 0.643 2.282 34.6 -35.4 -7.9 1.0
H 1.028 -0.198 2.395 1.018 -0.188 2.358 28.7 -3.3 14.4 -0.4
H -2.664 -1.097 1.921 -2.660 -1.098 1.938 11.0 -0.4 0.6 0.0
H -2.761 -3.603 0.897 -2.768 -3.638 0.899 -19.8 -15.1 3.1 0.3
H -0.220 -4.156 0.035 -0.201 -4.146 0.111 -24.1 39.2 24.6 0.9

Sum of the work: 38.1 kcal/mol. Energy above the relaxed shape: 38.3 kcal/mol

# C=C/C=C(\COC)C(=O)S(C)(=O)=O

25
positions, relaxed positions, forces, work
C 0.890 -0.515 3.578 0.890 -0.515 3.578 -0.5 0.0 -0.2 0.0
C 0.023 -0.612 2.560 0.023 -0.612 2.560 -0.2 0.1 0.6 0.0
C 0.458 -0.435 1.192 0.458 -0.435 1.192 -0.1 0.1 -0.4 0.0
C -0.355 -0.523 0.114 -0.355 -0.523 0.114 0.6 -0.1 0.4 0.0
C -1.833 -0.827 0.233 -1.833 -0.827 0.233 0.5 0.5 0.3 0.0
O -2.550 0.188 0.904 -2.550 0.188 0.904 -0.2 0.0 -0.2 0.0
C -2.602 1.386 0.156 -2.602 1.386 0.156 -0.4 0.4 0.8 0.0
C 0.162 -0.283 -1.233 0.162 -0.283 -1.233 -0.2 0.1 -0.6 0.0
O -0.495 -0.289 -2.248 -0.495 -0.289 -2.248 0.0 -0.2 -0.4 0.0
S 1.964 0.084 -1.438 1.964 0.084 -1.438 5.7 0.8 -1.1 0.0
C 2.089 0.247 -3.189 2.089 0.247 -3.189 78.8 17.0 -12.4 0.0
O 2.713 -1.070 -1.026 2.713 -1.070 -1.026 -0.8 0.0 0.3 0.0
O 2.228 1.360 -0.835 2.228 1.360 -0.835 -0.8 0.0 0.5 0.0
H 1.936 -0.304 3.398 1.936 -0.304 3.398 0.1 0.0 0.0 0.0
H 0.572 -0.639 4.602 0.572 -0.639 4.602 0.1 -0.1 -0.1 0.0
H -1.026 -0.801 2.748 -1.026 -0.801 2.748 0.3 0.1 0.0 0.0
H 1.508 -0.209 1.059 1.508 -0.209 1.059 0.0 0.0 0.0 0.0
H -1.975 -1.733 0.820 -1.975 -1.733 0.820 0.0 -0.1 0.0 0.0
H -2.245 -0.991 -0.765 -2.245 -0.991 -0.765 -0.3 -0.2 -0.4 0.0
H -3.232 2.078 0.708 -3.232 2.078 0.708 0.4 -0.4 -0.2 0.0
H -3.033 1.210 -0.833 -3.033 1.210 -0.833 -0.2 -0.1 -0.4 0.0
H -1.609 1.827 0.035 -1.609 1.827 0.035 0.2 0.1 -0.1 0.0
H 1.455 1.062 -3.522 1.455 1.062 -3.522 3.5 1.6 -1.1 0.0
H 3.349 0.520 -3.393 3.139 0.474 -3.359 -90.5 -19.7 15.6 10.2
H 1.811 -0.690 -3.660 1.811 -0.690 -3.660 3.8 0.2 -1.1 0.0

Sum of the work: 10.2 kcal/mol. Energy above the relaxed shape: 12.5 kcal/mol